Computed geometry (gas phase, Å, at the energy minimum)

CC(=O)NC/C=C\C#N, C6H8N2O

17
CC(=O)NC/C=C\C#N
C -2.859 -0.787 -0.323
C -1.640 -0.374 0.461
O -1.712 0.253 1.503
N -0.441 -0.746 -0.063
C 0.799 -0.367 0.588
C 1.137 1.072 0.341
C 2.250 1.498 -0.267
C 3.243 0.591 -0.760
N 4.039 -0.145 -1.168
H -2.626 -1.425 -1.172
H -3.537 -1.310 0.347
H -3.365 0.109 -0.675
H -0.407 -1.175 -0.969
H 1.592 -1.020 0.231
H 0.671 -0.522 1.659
H 0.412 1.798 0.685
H 2.443 2.550 -0.417

Rotational constants (GHz): 4.511, 0.709, 0.661

CC(=O)NC/C=C/C(C)C, C8H15NO

25
CC(=O)NC/C=C/C(C)C
C -2.415 3.543 1.572
C -1.015 3.192 1.130
O -0.206 4.050 0.823
N -0.725 1.864 1.110
C 0.568 1.349 0.695
C 0.414 0.293 -0.353
C 0.815 -0.969 -0.198
C 0.682 -2.051 -1.225
C 2.058 -2.566 -1.641
C -0.175 -3.194 -0.683
H -2.859 4.192 0.821
H -3.051 2.673 1.722
H -2.351 4.105 2.501
H -1.444 1.207 1.352
H 1.120 2.209 0.318
H 1.112 0.947 1.551
H -0.064 0.597 -1.280
H 1.289 -1.257 0.740
H 0.187 -1.626 -2.102
H 1.965 -3.349 -2.394
H 2.671 -1.764 -2.050
H 2.583 -2.988 -0.782
H 0.281 -3.618 0.213
H -0.269 -3.992 -1.420
H -1.173 -2.847 -0.421

Rotational constants (GHz): 3.663, 0.420, 0.391

CC(=O)NC/C=C\C(C)C, C8H15NO

25
CC(=O)NC/C=C\C(C)C
C -1.613 2.088 -2.687
C -0.595 1.350 -1.852
O -0.407 0.151 -1.975
N 0.116 2.110 -0.979
C 1.041 1.499 -0.036
C 0.352 1.050 1.220
C 0.129 -0.213 1.593
C 0.513 -1.474 0.880
C 1.387 -2.338 1.787
C -0.747 -2.231 0.465
H -1.722 3.133 -2.408
H -2.571 1.584 -2.584
H -1.315 2.026 -3.731
H -0.158 3.066 -0.843
H 1.809 2.236 0.196
H 1.514 0.667 -0.548
H -0.021 1.846 1.856
H -0.410 -0.368 2.525
H 1.068 -1.231 -0.026
H 1.665 -3.263 1.284
H 0.847 -2.602 2.698
H 2.299 -1.816 2.077
H -1.378 -2.430 1.334
H -1.317 -1.654 -0.260
H -0.485 -3.188 0.014

Rotational constants (GHz): 2.277, 0.730, 0.616

CC(=O)NC/C=C/C(F)(F)F, C6H8F3NO

19
CC(=O)NC/C=C/C(F)(F)F
C -1.691 2.073 1.525
C -0.749 0.896 1.568
O 0.236 0.878 2.282
N -1.084 -0.156 0.768
C -0.283 -1.354 0.724
C 0.698 -1.409 -0.409
C 0.917 -0.419 -1.264
C 1.908 -0.514 -2.371
F 2.533 -1.692 -2.416
F 2.849 0.433 -2.263
F 1.318 -0.333 -3.563
H -2.426 2.007 0.726
H -1.104 2.979 1.409
H -2.209 2.132 2.480
H -1.890 -0.082 0.177
H 0.263 -1.410 1.666
H -0.940 -2.223 0.672
H 1.259 -2.330 -0.505
H 0.394 0.525 -1.205

Rotational constants (GHz): 2.099, 0.476, 0.451

CC(=O)NC/C=C\C(F)(F)F, C6H8F3NO

19
CC(=O)NC/C=C\C(F)(F)F
C -0.573 1.715 2.757
C -0.550 0.402 2.016
O -1.308 -0.513 2.284
N 0.379 0.297 1.026
C 0.417 -0.878 0.174
C -0.651 -0.815 -0.880
C -0.454 -0.712 -2.193
C 0.901 -0.648 -2.823
F 1.623 -1.760 -2.620
F 0.805 -0.475 -4.143
F 1.638 0.373 -2.345
H 0.262 2.363 2.502
H -0.562 1.510 3.823
H -1.506 2.225 2.526
H 0.878 1.117 0.734
H 0.238 -1.743 0.809
H 1.410 -0.962 -0.254
H -1.666 -0.836 -0.506
H -1.280 -0.660 -2.887

Rotational constants (GHz): 2.816, 0.459, 0.442